Conformers, calculated (isolated molecules, atoms numbered as in the SMILES, hydrogens last, machine-learned potential, ±0.4 kJ/mol)

**NC[C@H]1CC[C@H]1SCc1ccccc1**

conformer: shape | relative energy (kJ/mol)
1: H15-N1-C2-C3 -52°; N1-C2-C3-C4 -179°; C5-C6-S7-C8 -156°; C6-S7-C8-C9 -69°; S7-C8-C9-C10 97° | 0.0
2: H15-N1-C2-C3 -176°; N1-C2-C3-C4 71°; C5-C6-S7-C8 -168°; C6-S7-C8-C9 -67°; S7-C8-C9-C10 101° | 1.9
3: H15-N1-C2-C3 69°; N1-C2-C3-C4 -174°; C5-C6-S7-C8 -75°; C6-S7-C8-C9 -60°; S7-C8-C9-C10 -71° | 2.6
4: H15-N1-C2-C3 84°; N1-C2-C3-C4 -175°; C5-C6-S7-C8 -174°; C6-S7-C8-C9 -166°; S7-C8-C9-C10 -74° | 3.6
5: H15-N1-C2-C3 -52°; N1-C2-C3-C4 -177°; C5-C6-S7-C8 -65°; C6-S7-C8-C9 -61°; S7-C8-C9-C10 111° | 5.2

**O=S(=O)(c1ccnnc1)[C@]12CCCC[C@H]1[C@@H]1SCC[C@H]12**

1: O1-S2-C4-C5 -145°; O1-S2-C10-C11 180°; S2 on C10 axial; C20 on C10 axial; C16 on C15 axial | 0.0
2: O1-S2-C4-C5 28°; O1-S2-C10-C11 178°; S2 on C10 axial; C20 on C10 axial; C16 on C15 axial | 1.4
3: O1-S2-C4-C5 15°; O1-S2-C10-C11 -56° | 4.2
4: O1-S2-C4-C5 -29°; O1-S2-C10-C11 172° | 4.7
5: O1-S2-C4-C5 152°; O1-S2-C10-C11 -65°; S2 on C10 axial; C20 on C10 axial; C16 on C15 axial | 6.4

**O=S(=O)(c1ccnnc1)[C@]12CCCC[C@H]1[C@@H]1SCC[C@@H]12**

1: O1-S2-C4-C5 27°; O1-S2-C10-C11 -172° | 0.0
2: O1-S2-C4-C5 -28°; O1-S2-C10-C11 160° | 2.7
3: O1-S2-C4-C5 -21°; O1-S2-C10-C11 47°; S2 on C10 axial; C20 on C10 axial; C16 on C15 axial | 3.6
4: O1-S2-C4-C5 149°; O1-S2-C10-C11 43°; S2 on C10 axial; C20 on C10 axial; C16 on C15 axial | 4.1
5: O1-S2-C4-C5 -135°; O1-S2-C10-C11 51° | 5.5

**CC(C)CC(=O)/C=C/CC#N**

1: C1-C2-C4-C5 -70°; C2-C4-C5-O6 -9°; C4-C5-C7-C8 179°; C7-C8-C9-C10 -1° | 0.0
2: C1-C2-C4-C5 63°; C2-C4-C5-O6 -109°; C4-C5-C7-C8 -175°; C7-C8-C9-C10 -1° | 1.5
3: C1-C2-C4-C5 167°; C2-C4-C5-O6 -9°; C4-C5-C7-C8 1°; C7-C8-C9-C10 1° | 4.6
4: C1-C2-C4-C5 63°; C2-C4-C5-O6 0°; C4-C5-C7-C8 -180°; C7-C8-C9-C10 0° | 5.7
5: C1-C2-C4-C5 70°; C2-C4-C5-O6 11°; C4-C5-C7-C8 -2°; C7-C8-C9-C10 -126° | 5.8

**O=C[C@H]1CCCC[C@](Cl)(C(=O)O[C@@H]2CCCCS2)C1**

1: O1-C2-C3-C4 17°; C7-C8-C10-O11 -47°; C8-C10-O12-C13 -179°; C10-O12-C13-C14 -155°; O12 on C13 axial | 0.0
2: O1-C2-C3-C4 -174°; C7-C8-C10-O11 119°; C8-C10-O12-C13 -179°; C10-O12-C13-C14 -82°; O12 on C13 axial | 6.0
3: O1-C2-C3-C4 -2°; C7-C8-C10-O11 -135°; C8-C10-O12-C13 179°; C10-O12-C13-C14 -87°; O12 on C13 equatorial | 9.3
4: O1-C2-C3-C4 -4°; C7-C8-C10-O11 106°; C8-C10-O12-C13 -180°; C10-O12-C13-C14 -89°; O12 on C13 equatorial | 15.9

**O=C[C@H]1CCCC[C@@](Cl)(C(=O)O[C@H]2CCCCS2)C1**

1: O1-C2-C3-C4 -11°; C7-C8-C10-O11 158°; C8-C10-O12-C13 178°; C10-O12-C13-C14 161°; O12 on C13 axial | 0.0
2: O1-C2-C3-C4 2°; C7-C8-C10-O11 134°; C8-C10-O12-C13 -178°; C10-O12-C13-C14 83° | 9.6
3: O1-C2-C3-C4 2°; C7-C8-C10-O11 126°; C8-C10-O12-C13 -178°; C10-O12-C13-C14 80° | 9.7
4: O1-C2-C3-C4 -122°; C7-C8-C10-O11 -125°; C8-C10-O12-C13 177°; C10-O12-C13-C14 87°; O12 on C13 equatorial | 13.0
5: O1-C2-C3-C4 -126°; C7-C8-C10-O11 134°; C8-C10-O12-C13 -176°; C10-O12-C13-C14 84°; O12 on C13 equatorial | 16.3